## Enthalpies of isomers of C7H14ClN3OS, calculated (gas phase, 298.15 K, from a machine-learned potential, ±0.01 eV)

isomer	enthalpy above the lowest of these (eV)
CC(=O)N[C@@H]1CSN[C@@H](Cl)C[C@@H]1N	0.000
CC(=O)N[C@@H]1CSN[C@H](Cl)C[C@H]1N	0.041
CC(=O)N[C@@H]1CSN[C@H](Cl)C[C@@H]1N	0.048
CC(=O)N[C@@H]1CSN[C@@H](Cl)C[C@H]1N	0.072